Calculated reaction thermochemistry (isolated molecules, 298.15 K, machine-learned potential, ±5 kJ/mol):

reaction,type,reaction enthalpy (kJ/mol)
N#Cc1cccc(N(CCOC(F)(F)F)Cc2cnncn2)n1 + O (water) = NC(=O)c1cccc(N(CCOC(F)(F)F)Cc2cnncn2)n1,addition of water to the C≡N bond,-91
N#Cc1cccc(N(CCOC(F)(F)F)Cc2cnncn2)n1 + ClCl (chlorine) = N#Cc1cc(Cl)cc(N(CCOC(F)(F)F)Cc2cnncn2)n1 + Cl (hydrogen chloride),chlorination of the aromatic ring,-114